# Conformers of O=C[C@@H](Cl)C[C@@H]1CO1, computed (gas phase, atoms numbered as in the SMILES, hydrogens last, ±0.004 eV)

conformer,shape,energy above the lowest (eV)
1,O1-C2-C3-Cl4 -125°; C2-C3-C5-C6 72°; C3-C5-C6-C7 137°,0.000
2,O1-C2-C3-Cl4 144°; C2-C3-C5-C6 -61°; C3-C5-C6-C7 137°,0.021
3,O1-C2-C3-Cl4 -137°; C2-C3-C5-C6 157°; C3-C5-C6-C7 23°,0.038
4,O1-C2-C3-Cl4 -139°; C2-C3-C5-C6 -62°; C3-C5-C6-C7 -94°,0.051
5,O1-C2-C3-Cl4 -136°; C2-C3-C5-C6 176°; C3-C5-C6-C7 -90°,0.052